Interaction energies (computed, gas phase, molecules kept rigid in the shapes that they have in contact, zero with the same shapes far apart, machine-learned potential, ±0.4 kJ/mol)

**CSSCF and N#Cc1ccccc1 (benzonitrile), S···C**

distance (Å): interaction energy (kJ/mol)
3.23: -22
3.43: -28
3.63: -30
3.83: -29
4.03: -26
4.33: -22
4.63: -18
5.13: -13
5.63: -9
6.63: -5
7.63: -3
9.63: -1

**CC(=O)NCS and CC#N (acetonitrile), S···N**

3.13: -23
3.33: -33
3.53: -35
3.73: -34
3.93: -31
4.23: -25
4.53: -20
5.03: -14
5.53: -9
6.53: -5
7.53: -2
9.53: -1

**OC[C@@H](F)Br and O=c1cccc[nH]1 (2-pyridone), Br···O**

2.87: -16
3.07: -28
3.27: -31
3.47: -29
3.67: -26
3.97: -20
4.27: -15
4.77: -10
5.27: -6
6.27: -3
7.27: -1
9.27: 0

**CC#N (acetonitrile) and Oc1ccccn1 (2-hydroxypyridine), C···C**

2.94: -8
3.14: -15
3.34: -17
3.54: -16
3.74: -14
4.04: -11
4.34: -9
4.84: -6
5.34: -4
6.34: -2
7.34: -1
9.34: 0